Calculated conformers (isolated molecules, atoms numbered as in the SMILES, hydrogens last, from a machine-learned potential, ±0.4 kJ/mol):

**C1CSC[C@@H]2CCSCC[C@@H]2C1**

conformer,shape,ΔE (kJ/mol)
1,differs in other angles,0.00
2,differs in other angles,9.26
3,differs in other angles,10.94
4,differs in other angles,14.34
5,differs in other angles,17.69

**C1CSCC[C@@H](CC[C@@]23CCCN[C@H]2CCN3)C1**

conformer,shape,ΔE (kJ/mol)
1,C5-C6-C7-C8 -174°; C6-C7-C8-C9 163°; C7-C8-C9-C10 55°; C8 on C9 axial; N17 on C9 equatorial; C15 on C14 equatorial,0.00
2,C5-C6-C7-C8 -56°; C6-C7-C8-C9 178°; C7-C8-C9-C10 58°; C8 on C9 axial; N17 on C9 equatorial; C15 on C14 equatorial,1.58
3,C5-C6-C7-C8 56°; C6-C7-C8-C9 166°; C7-C8-C9-C10 54°; C8 on C9 axial; N17 on C9 equatorial; C15 on C14 equatorial,2.10
4,C5-C6-C7-C8 -76°; C6-C7-C8-C9 162°; C7-C8-C9-C10 54°; C8 on C9 axial; N17 on C9 equatorial; C15 on C14 equatorial,3.76
5,C5-C6-C7-C8 -61°; C6-C7-C8-C9 -60°; C7-C8-C9-C10 90°; C8 on C9 axial; N17 on C9 equatorial; C15 on C14 equatorial,8.35

**C1CSCC[C@@H](CC[C@]23CCCN[C@@H]2CCN3)C1**

conformer,shape,ΔE (kJ/mol)
1,C5-C6-C7-C8 74°; C6-C7-C8-C9 -160°; C7-C8-C9-C10 -55°; C8 on C9 axial; N17 on C9 equatorial; C15 on C14 equatorial,0.00
2,C5-C6-C7-C8 63°; C6-C7-C8-C9 -168°; C7-C8-C9-C10 -56°; C8 on C9 axial; N17 on C9 equatorial; C15 on C14 equatorial,9.28
3,C5-C6-C7-C8 -173°; C6-C7-C8-C9 176°; C7-C8-C9-C10 -61°; C8 on C9 axial; N17 on C9 equatorial; C15 on C14 equatorial,9.56
4,C5-C6-C7-C8 -134°; C6-C7-C8-C9 -70°; C7-C8-C9-C10 -56°; C8 on C9 axial; N17 on C9 equatorial; C15 on C14 equatorial,18.50
5,C5-C6-C7-C8 -161°; C6-C7-C8-C9 -177°; C7-C8-C9-C10 -71°,21.41

**C1CSCC[C@@H](CC[C@]23CCCN[C@H]2CCN3)C1**

conformer,shape,ΔE (kJ/mol)
1,C5-C6-C7-C8 -57°; C6-C7-C8-C9 -165°; C7-C8-C9-C10 -58°; C8 on C9 equatorial; N17 on C9 axial; C15 on C14 equatorial,0.00
2,C5-C6-C7-C8 -172°; C6-C7-C8-C9 175°; C7-C8-C9-C10 -64°; C8 on C9 equatorial; N17 on C9 axial; C15 on C14 equatorial,8.15
3,C5-C6-C7-C8 -164°; C6-C7-C8-C9 -160°; C7-C8-C9-C10 -55°,10.15
4,C5-C6-C7-C8 -63°; C6-C7-C8-C9 -161°; C7-C8-C9-C10 -56°,11.15
5,C5-C6-C7-C8 -61°; C6-C7-C8-C9 -169°; C7-C8-C9-C10 73°; C8 on C9 equatorial; N17 on C9 axial; C15 on C14 equatorial,11.78

**C1CSCC[C@@H](CCCN2CCO[C@@H]3NCC[C@@H]3C2)C1**

conformer,shape,ΔE (kJ/mol)
1,C5-C6-C7-C8 -178°; C6-C7-C8-C9 170°; C7-C8-C9-N10 171°; C8-C9-N10-C11 65°,0.00
2,C5-C6-C7-C8 -159°; C6-C7-C8-C9 180°; C7-C8-C9-N10 53°; C8-C9-N10-C11 67°,0.57
3,C5-C6-C7-C8 -179°; C6-C7-C8-C9 59°; C7-C8-C9-N10 162°; C8-C9-N10-C11 65°,1.18
4,C5-C6-C7-C8 -61°; C6-C7-C8-C9 -176°; C7-C8-C9-N10 177°; C8-C9-N10-C11 62°,1.78
5,C5-C6-C7-C8 -66°; C6-C7-C8-C9 167°; C7-C8-C9-N10 64°; C8-C9-N10-C11 -80°,7.74

**C1CSCC[C@@H](CCCN2CCO[C@H]3NCC[C@@H]3C2)C1**

conformer,shape,ΔE (kJ/mol)
1,C5-C6-C7-C8 -71°; C6-C7-C8-C9 179°; C7-C8-C9-N10 -173°; C8-C9-N10-C11 169°,0.00
2,C5-C6-C7-C8 64°; C6-C7-C8-C9 -177°; C7-C8-C9-N10 -171°; C8-C9-N10-C11 168°,1.32
3,C5-C6-C7-C8 75°; C6-C7-C8-C9 -66°; C7-C8-C9-N10 -54°; C8-C9-N10-C11 169°,1.60
4,C5-C6-C7-C8 -164°; C6-C7-C8-C9 178°; C7-C8-C9-N10 179°; C8-C9-N10-C11 74°,2.54
5,C5-C6-C7-C8 -57°; C6-C7-C8-C9 -174°; C7-C8-C9-N10 -180°; C8-C9-N10-C11 -63°,4.25